**Bond lengths and angles (computed, isolated molecules, atoms numbered as in the SMILES, hydrogens last)**

O=NCCB(O)O

bond,length (Å)
O1=N2,1.208
N2-C3,1.487
C3-C4,1.515
C4-B5,1.577
B5-O6,1.363
B5-O7,1.366

angle,value (degrees)
O1-N2-C3,113.7
N2-C3-C4,114.7
C3-C4-B5,112.7
C4-B5-O6,117.6
C4-B5-O7,124.5
O6-B5-O7,117.8

FN1CC[C@H](Cl)C1

bond,length (Å)
F1-N2,1.450
N2-C3,1.466
C3-C4,1.527
C4-C5,1.533
C5-Cl6,1.794
C5-C7,1.543
C7-N2,1.462

angle,value (degrees)
F1-N2-C3,102.9
F1-N2-C7,103.3
C3-N2-C7,103.8
N2-C3-C4,105.8
C3-C4-C5,103.1
C4-C5-Cl6,111.7
C4-C5-C7,104.6
Cl6-C5-C7,110.1
C5-C7-N2,107.8